Computed bond dissociation enthalpy by substituent (isolated molecules, 298.15 K, ±1.8 kJ/mol)

| substituent | molecule | product | bond dissociation enthalpy (kJ/mol) |
| --- | --- | --- | --- |
| vinyl | C=CCC(=O)CS | [CH2]C=C + O=[C]CS | 290 |
| ethynyl | C#CCC(=O)CS | C#C[CH2] + O=[C]CS | 301 |
| phenyl | O=C(CS)Cc1ccccc1 | O=[C]CS + [CH2]c1ccccc1 | 303 |
| azido | [N-]=[N+]=NCC(=O)CS | [CH2]N=[N+]=[N-] + O=[C]CS | 308 |
| cyano | N#CCC(=O)CS | [CH2]C#N + O=[C]CS | 314 |
| formyl | O=CCC(=O)CS | [CH2]C=O + O=[C]CS | 315 |
| dimethylamino | CN(C)CC(=O)CS | [CH2]N(C)C + O=[C]CS | 317 |
| methylthio | CSCC(=O)CS | [CH2]SC + O=[C]CS | 324 |
| amino | NCC(=O)CS | [CH2]N + O=[C]CS | 325 |
| mercapto | O=C(CS)CS | O=[C]CS + [CH2]S | 325 |
| acetyl | CC(=O)CC(=O)CS | [CH2]C(C)=O + O=[C]CS | 326 |
| acetamido | CC(=O)NCC(=O)CS | [CH2]NC(C)=O + O=[C]CS | 329 |
| carboxy | O=C(O)CC(=O)CS | [CH2]C(=O)O + O=[C]CS | 330 |
| nitrosooxy | O=NOCC(=O)CS | [CH2]ON=O + O=[C]CS | 331 |
| methoxycarbonyl | COC(=O)CC(=O)CS | [CH2]C(=O)OC + O=[C]CS | 332 |
| methoxy | COCC(=O)CS | [CH2]OC + O=[C]CS | 332 |
| nitro | O=C(CS)C[N+](=O)[O-] | O=[C]CS + [CH2][N+](=O)[O-] | 334 |
| chloro | O=C(CS)CCl | O=[C]CS + [CH2]Cl | 335 |
| carbamoyl | NC(=O)CC(=O)CS | [CH2]C(N)=O + O=[C]CS | 340 |
| cyclopropyl | O=C(CS)CC1CC1 | O=[C]CS + [CH2]C1CC1 | 341 |
| bromo | O=C(CS)CBr | O=[C]CS + [CH2]Br | 342 |
| acetoxy | CC(=O)OCC(=O)CS | [CH2]OC(C)=O + O=[C]CS | 342 |
| hydroxy | O=C(CO)CS | O=[C]CS + [CH2]O | 343 |
| dimethoxyphosphoryloxy | COP(=O)(OC)OCC(=O)CS | [CH2]OP(=O)(OC)OC + O=[C]CS | 347 |
| fluoro | O=C(CF)CS | O=[C]CS + [CH2]F | 348 |
| trifluoromethyl | O=C(CS)CC(F)(F)F | O=[C]CS + [CH2]C(F)(F)F | 350 |
| tert-butyl | CC(C)(C)CC(=O)CS | [CH2]C(C)(C)C + O=[C]CS | 352 |
| methyl | CCC(=O)CS | [CH2]C + O=[C]CS | 352 |
| ethyl | CCCC(=O)CS | [CH2]CC + O=[C]CS | 354 |
| H | CC(=O)CS | [CH3] + O=[C]CS | 355 |
| isopropyl | CC(C)CC(=O)CS | [CH2]C(C)C + O=[C]CS | 355 |
| dimethoxyphosphoryl | COP(=O)(CC(=O)CS)OC | [CH2]P(=O)(OC)OC + O=[C]CS | 360 |
| aminomethyl | NCCC(=O)CS | [CH2]CN + O=[C]CS | 360 |
| benzyl | O=C(CS)CCc1ccccc1 | O=[C]CS + [CH2]Cc1ccccc1 | 360 |
| methylsulfonyl | CS(=O)(=O)CC(=O)CS | [CH2]S(C)(=O)=O + O=[C]CS | 362 |
| hydroxymethyl | O=C(CS)CCO | O=[C]CS + [CH2]CO | 363 |